## Calculated vibrations (gas phase, harmonic)

### O=C(Oc1cc[nH]c1)[C@H]1CN[C@@H]2CNCC[C@@H]2C1, C13H19N3O2

Harmonic vibrations (cm^-1): 16, 37, 50, 58, 115, 148, 176, 182, 237, 268, 300, 324, 341, 353, 375, 396, 414, 457, 473, 480, 548, 622, 626, 651, 662, 691, 698, 717, 765, 787, 799, 828, 831, 848, 877, 889, 897, 907, 927, 938, 967, 993, 1003, 1025, 1061, 1070, 1076, 1085, 1090, 1109, 1139, 1142, 1166, 1168, 1178, 1202, 1209, 1222, 1270, 1277, 1280, 1290, 1302, 1328, 1330, 1338, 1352, 1359, 1362, 1374, 1386, 1410, 1417, 1428, 1439, 1480, 1484, 1485, 1488, 1492, 1496, 1501, 1511, 1529, 1606, 1792, 2932, 2944, 3004, 3015, 3024, 3037, 3045, 3056, 3080, 3082, 3087, 3098, 3103, 3264, 3283, 3327, 3518, 3546, 3701
Zero-point energy: 840.8 kJ/mol
Entropy at 298.15 K (vibrations below 60 cm^-1 counted as 60): 521.5 J/(mol K)
Rotational constants (GHz): 1.299, 0.176, 0.162

### CC(=O)Oc1ccc2cc(S)oc2c1, C10H8O3S

Harmonic vibrations (cm^-1): 21, 56, 73, 88, 113, 153, 189, 225, 280, 289, 353, 382, 418, 444, 480, 540, 594, 609, 615, 639, 694, 753, 782, 811, 828, 842, 868, 918, 938, 959, 962, 983, 1028, 1071, 1099, 1135, 1159, 1195, 1249, 1259, 1290, 1321, 1376, 1409, 1460, 1481, 1487, 1524, 1582, 1642, 1668, 1824, 2684, 3067, 3142, 3184, 3199, 3217, 3228, 3270
Zero-point energy: 413.6 kJ/mol
Entropy at 298.15 K (vibrations below 60 cm^-1 counted as 60): 474.0 J/(mol K)
Rotational constants (GHz): 2.173, 0.261, 0.244

### C[S@](=O)[C@H](F)Cl, C2H4ClFOS

Harmonic vibrations (cm^-1): 83, 173, 203, 237, 276, 333, 401, 499, 668, 730, 812, 954, 974, 1107, 1135, 1217, 1331, 1351, 1459, 1471, 3058, 3125, 3167, 3174
Zero-point energy: 167.1 kJ/mol
Entropy at 298.15 K (vibrations below 60 cm^-1 counted as 60): 352.7 J/(mol K)
Rotational constants (GHz): 3.826, 1.617, 1.503

### C[S@](=O)[C@@H](F)Cl, C2H4ClFOS

Harmonic vibrations (cm^-1): 75, 174, 194, 227, 314, 333, 430, 444, 661, 726, 838, 954, 969, 1089, 1138, 1254, 1320, 1334, 1456, 1469, 3055, 3124, 3164, 3170
Zero-point energy: 167.0 kJ/mol
Entropy at 298.15 K (vibrations below 60 cm^-1 counted as 60): 353.4 J/(mol K)
Rotational constants (GHz): 3.177, 1.878, 1.585

### COC(=O)C[P@](C)[C@H]([C@H]1CC[C@H]2[C@H](C)N(C)[C@H]2C1)[N+](=O)[O-], C14H25N2O4P

Harmonic vibrations (cm^-1): 28, 34, 47, 57, 67, 85, 98, 112, 127, 146, 156, 161, 188, 194, 207, 209, 215, 246, 253, 267, 271, 291, 303, 306, 317, 334, 351, 407, 424, 457, 478, 517, 556, 581, 658, 677, 700, 712, 722, 758, 768, 796, 802, 809, 834, 860, 870, 877, 890, 910, 929, 950, 961, 977, 1001, 1027, 1050, 1057, 1076, 1077, 1090, 1102, 1131, 1148, 1151, 1155, 1178, 1186, 1202, 1210, 1226, 1232, 1234, 1246, 1259, 1276, 1290, 1306, 1308, 1333, 1338, 1342, 1350, 1354, 1369, 1377, 1393, 1396, 1407, 1410, 1412, 1454, 1455, 1470, 1477, 1480, 1483, 1492, 1493, 1495, 1497, 1499, 1504, 1508, 1513, 1597, 1783, 2964, 2965, 3008, 3013, 3027, 3031, 3038, 3040, 3044, 3063, 3063, 3076, 3078, 3079, 3085, 3087, 3102, 3107, 3113, 3125, 3130, 3138, 3139, 3147, 3178
Zero-point energy: 1026.9 kJ/mol
Entropy at 298.15 K (vibrations below 60 cm^-1 counted as 60): 655.6 J/(mol K)
Rotational constants (GHz): 0.521, 0.193, 0.166

### COC(=O)C[P@](C)[C@H]([C@@H]1CC[C@@H]2[C@H](C)N(C)[C@@H]2C1)[N+](=O)[O-], C14H25N2O4P

Harmonic vibrations (cm^-1): 17, 22, 35, 47, 58, 61, 90, 94, 134, 143, 157, 181, 187, 191, 201, 202, 213, 217, 230, 241, 254, 272, 294, 311, 326, 353, 357, 410, 428, 458, 480, 516, 548, 617, 639, 675, 698, 724, 725, 746, 761, 790, 811, 821, 829, 855, 859, 883, 892, 912, 922, 954, 957, 981, 992, 1020, 1031, 1050, 1071, 1086, 1114, 1123, 1144, 1150, 1155, 1173, 1185, 1186, 1196, 1215, 1230, 1231, 1237, 1249, 1253, 1286, 1296, 1306, 1318, 1327, 1335, 1339, 1363, 1371, 1380, 1381, 1388, 1394, 1407, 1417, 1432, 1449, 1454, 1469, 1476, 1480, 1483, 1489, 1496, 1496, 1499, 1503, 1505, 1505, 1508, 1589, 1781, 2939, 2947, 2972, 3022, 3031, 3038, 3039, 3056, 3062, 3064, 3065, 3068, 3069, 3073, 3090, 3104, 3106, 3108, 3109, 3132, 3136, 3137, 3143, 3151, 3182
Zero-point energy: 1026.6 kJ/mol
Entropy at 298.15 K (vibrations below 60 cm^-1 counted as 60): 664.9 J/(mol K)
Rotational constants (GHz): 0.506, 0.158, 0.145